Isomers (computed, isolated molecules, 298.15 K)

C18H25N3O (±0.9 kcal/mol)

isomer,relative enthalpy (kcal/mol)
Cc1cccc2c(CO)c(CCC[C@@H]3CCCNC3)nnc12,0.0
CC(C)(CNN)c1ccc(CN)cc1COc1ccccc1,17.2

C6H11BN2O3 (±0.2 kcal/mol)

isomer,relative enthalpy (kcal/mol)
C=C[C@@H](N/C=C\C(N)=O)B(O)O,0.0
C=C[C@@H](N/C=C/C(N)=O)B(O)O,1.8

C15H23N3O2 (±0.3 kcal/mol)

isomer,relative enthalpy (kcal/mol)
NC[C@@H]1C[C@@H]2CCCC[C@H]2C[C@H]1C(=O)Nc1ccon1,0.0
NC[C@@H]1C[C@@H]2CCCC[C@H]2C[C@@H]1C(=O)Nc1ccon1,0.5
NC[C@@H]1C[C@@H]2CCCC[C@@H]2C[C@H]1C(=O)Nc1ccon1,2.7
NC[C@@H]1C[C@H]2CCCC[C@@H]2C[C@@H]1C(=O)Nc1ccon1,4.9